Conformers, computed (gas phase, atoms numbered as in the SMILES, hydrogens last, machine-learned potential, ±0.1 kcal/mol)

C/N=C(\COC)c1ccc(F)cc1:

conformer: shape, relative energy (kcal/mol)
- 1: N2-C3-C4-O5 124°; C3-C4-O5-C6 -66°; N2-C3-C7-C8 -8°, 0.00
- 2: N2-C3-C4-O5 118°; C3-C4-O5-C6 -68°; N2-C3-C7-C8 2°, 0.00
- 3: N2-C3-C4-O5 -96°; C3-C4-O5-C6 -179°; N2-C3-C7-C8 -17°, 0.28
- 4: N2-C3-C4-O5 56°; C3-C4-O5-C6 68°; N2-C3-C7-C8 26°, 0.48
- 5: N2-C3-C4-O5 53°; C3-C4-O5-C6 65°; N2-C3-C7-C8 -24°, 0.83

C/N=C(/COc1ccccc1)C(=O)OC:

- 1: N2-C3-C4-O5 -132°; C3-C4-O5-C6 76°; C4-O5-C6-C7 178°; N2-C3-C12-O13 44°; C3-C12-O14-C15 -177°, 0.00
- 2: N2-C3-C4-O5 137°; C3-C4-O5-C6 -72°; C4-O5-C6-C7 178°; N2-C3-C12-O13 111°; C3-C12-O14-C15 -177°, 0.06
- 3: N2-C3-C4-O5 136°; C3-C4-O5-C6 -73°; C4-O5-C6-C7 180°; N2-C3-C12-O13 112°; C3-C12-O14-C15 -178°, 0.07
- 4: N2-C3-C4-O5 129°; C3-C4-O5-C6 173°; C4-O5-C6-C7 -175°; N2-C3-C12-O13 -44°; C3-C12-O14-C15 178°, 0.35

C/N=C(\COc1ccccc1)C(=O)OC:

- 1: N2-C3-C4-O5 48°; C3-C4-O5-C6 67°; C4-O5-C6-C7 10°; N2-C3-C12-O13 -176°; C3-C12-O14-C15 -179°, 0.00
- 2: N2-C3-C4-O5 48°; C3-C4-O5-C6 65°; C4-O5-C6-C7 12°; N2-C3-C12-O13 -174°; C3-C12-O14-C15 -179°, 0.00
- 3: N2-C3-C4-O5 63°; C3-C4-O5-C6 -177°; C4-O5-C6-C7 177°; N2-C3-C12-O13 172°; C3-C12-O14-C15 180°, 0.81
- 4: N2-C3-C4-O5 -148°; C3-C4-O5-C6 70°; C4-O5-C6-C7 -178°; N2-C3-C12-O13 -127°; C3-C12-O14-C15 -179°, 2.53

C/N=C(/COc1ccccc1)C(C)(C)C:

- 1: N2-C3-C4-O5 121°; C3-C4-O5-C6 -78°; C4-O5-C6-C7 -178°; N2-C3-C12-C13 161°, 0.00
- 2: N2-C3-C4-O5 115°; C3-C4-O5-C6 177°; C4-O5-C6-C7 4°; N2-C3-C12-C13 163°, 0.95
- 3: N2-C3-C4-O5 124°; C3-C4-O5-C6 -67°; C4-O5-C6-C7 -9°; N2-C3-C12-C13 -59°, 1.07

C/N=C(\COc1ccccc1)C(C)(C)C:

- 1: N2-C3-C4-O5 -69°; C3-C4-O5-C6 -179°; C4-O5-C6-C7 -1°; N2-C3-C12-C13 122°, 0.00
- 2: N2-C3-C4-O5 78°; C3-C4-O5-C6 -179°; C4-O5-C6-C7 0°; N2-C3-C12-C13 -7°, 0.27
- 3: N2-C3-C4-O5 78°; C3-C4-O5-C6 179°; C4-O5-C6-C7 0°; N2-C3-C12-C13 114°, 0.31
- 4: N2-C3-C4-O5 77°; C3-C4-O5-C6 -179°; C4-O5-C6-C7 -1°; N2-C3-C12-C13 114°, 0.36
- 5: N2-C3-C4-O5 135°; C3-C4-O5-C6 -79°; C4-O5-C6-C7 -175°; N2-C3-C12-C13 141°, 1.47

C/N=C(\COc1ccccc1)C1CC1:

- 1: N2-C3-C4-O5 165°; C3-C4-O5-C6 -73°; C4-O5-C6-C7 -177°; N2-C3-C12-C13 24°, 0.00
- 2: N2-C3-C4-O5 -161°; C3-C4-O5-C6 72°; C4-O5-C6-C7 -3°; N2-C3-C12-C13 51°, 0.00
- 3: N2-C3-C4-O5 42°; C3-C4-O5-C6 66°; C4-O5-C6-C7 4°; N2-C3-C12-C13 21°, 0.82
- 4: N2-C3-C4-O5 42°; C3-C4-O5-C6 66°; C4-O5-C6-C7 -178°; N2-C3-C12-C13 26°, 0.85
- 5: N2-C3-C4-O5 178°; C3-C4-O5-C6 -179°; C4-O5-C6-C7 179°; N2-C3-C12-C13 31°, 0.93